A distorted molecule: calculated positions (Å) and forces (eV/Å, ±0.009); atoms in the order of the SMILES, hydrogens last

# C#CC[C@@](O)(C#N)CCl

Energy above the relaxed shape: 2.861 eV

atom x y z Fx Fy Fz
C1 -2.602 -0.363 1.263 10.059 6.661 -9.506
C2 -1.626 0.191 0.410 -13.569 -9.038 11.987
C3 -0.859 0.838 -0.398 5.570 5.192 -2.880
C4 0.598 0.405 -0.249 0.341 -1.786 1.145
O5 1.378 1.169 -1.065 -1.950 1.490 -1.075
C6 1.092 0.657 1.124 -1.315 -0.836 -2.078
N7 1.437 0.898 2.177 0.953 0.566 2.552
C8 0.671 -1.189 -0.535 1.361 3.347 -1.407
Cl9 2.356 -1.743 -0.625 -0.094 0.193 -0.199
H10 -3.139 -0.892 1.896 -2.177 -2.198 2.628
H11 -1.010 0.696 -1.433 -0.727 0.282 -1.308
H12 -0.867 1.923 -0.068 0.004 -0.738 -1.010
H13 2.141 0.673 -1.137 3.031 -1.191 -0.640
H14 0.164 -1.345 -1.476 -0.054 -0.433 -0.084
H15 0.269 -1.629 0.289 -1.432 -1.512 1.876

Bond to hydrogen, length, relaxed length, force on H away from its neighbour:
C1–H10 0.984 1.062 4.059
C3–H11 1.056 1.089 1.349
C3–H12 1.134 1.089 -1.000
O5–H13 0.913 0.965 3.231
C8–H14 1.080 1.087 0.161
C8–H15 1.017 1.085 2.740